Bonds broken and formed (computed, gas phase, 298.15 K, bond dissociation enthalpies in kJ/mol, ±2 kJ/mol):

CCCCCC#N + methane, C → CCCC#N + propane, CCC
Broken: C-C in CCCCCC#N 379.5, C-H in methane, C 438.0
Formed: C-C in CCCC#N 381.9, C-H in propane, CCC 424.1
ΔH = 817.5 - 806.0 = 11.5 kJ/mol

NC(=O)C1(Br)CCC1Cl + hydrogen chloride, Cl → chlorine, ClCl + NC(=O)C1(Br)CCC1
Broken: Cl-C in NC(=O)C1(Br)CCC1Cl 349.9, Cl-H in hydrogen chloride, Cl 431.1
Formed: Cl-Cl in chlorine, ClCl 242.0, C-H in NC(=O)C1(Br)CCC1 412.8
ΔH = 781.0 - 654.8 = 126.2 kJ/mol